## Calculated reaction energies (gas phase, 298.15 K, from a machine-learned potential, ±0.6 kcal/mol)

reaction,type,ΔH (kcal/mol),Gibbs energy of reaction (kcal/mol)
C=CC1CCN(C=C)C1 + bromine (BrBr) = C=CC1CCN(C(Br)CBr)C1,addition of bromine to the C=C bond,-31.3,-19.7